A distorted molecule: calculated forces (eV/Å, ±0.009) and positions (Å); atoms in the order of the SMILES, hydrogens last

CC(C)(C)CO[P@](=O)(O)OP(=O)(O)O

Energy above the relaxed shape: 2.777 eV

atom Fx Fy Fz x y z
C1 0.220 2.327 1.193 -1.253 0.582 -2.201
C2 -2.990 -3.444 1.531 -0.499 1.683 -1.297
C3 1.926 1.497 1.086 -1.642 2.431 -0.568
C4 0.644 0.548 -4.828 0.376 2.538 -2.042
C5 -5.537 1.205 -1.100 0.391 0.946 -0.240
O6 -1.285 -0.836 1.200 -0.449 0.140 0.564
P7 6.928 -2.107 -4.166 -0.202 -1.344 0.875
O8 -3.085 2.008 3.432 0.663 -2.076 -0.269
O9 -1.211 -0.946 0.896 -1.530 -1.950 1.266
O10 -1.385 -0.052 0.159 0.809 -1.429 2.149
P11 2.665 5.988 -2.003 1.260 -2.952 2.636
O12 -6.244 -4.423 0.769 0.151 -3.754 2.695
O13 1.768 -1.070 -5.877 2.348 -3.242 1.669
O14 3.276 1.318 3.896 2.059 -2.694 3.861
H15 0.415 -0.318 0.296 -1.862 1.087 -2.971
H16 1.158 -1.044 -1.152 -0.540 -0.069 -2.590
H17 -0.491 -0.118 0.299 -1.883 -0.016 -1.570
H18 0.764 0.740 -0.709 -2.297 1.781 0.072
H19 -0.431 -0.095 0.047 -2.193 2.986 -1.322
H20 -1.390 -1.457 -0.644 -1.086 3.260 0.056
H21 0.678 -0.736 1.274 -0.185 3.078 -2.895
H22 -0.979 0.753 1.025 1.194 1.961 -2.607
H23 0.967 1.217 1.020 0.794 3.293 -1.457
H24 3.739 -2.913 -2.258 1.023 0.384 -0.727
H25 1.962 2.591 2.219 0.758 1.629 0.388
H26 -0.374 0.315 -0.153 -1.316 -2.787 1.755
H27 0.632 0.033 2.709 2.006 -3.136 0.659
H28 -2.345 -0.980 -0.161 2.990 -2.301 3.805